**Geometry and vibrations, calculated (isolated molecules, Å, at the energy minimum)**

**C=C(S)[C@H]1c2ncnnc2[C@H](NC(C)=O)C[C@H]1C=O, C12H14N4O2S**

Frequencies (harmonic, cm-1): 28, 32, 39, 71, 78, 87, 94, 106, 142, 164, 184, 221, 255, 264, 285, 305, 326, 350, 387, 416, 436, 444, 451, 473, 516, 561, 579, 620, 641, 656, 689, 715, 727, 755, 814, 848, 856, 892, 925, 928, 946, 954, 964, 970, 1012, 1024, 1041, 1060, 1063, 1080, 1111, 1141, 1175, 1199, 1227, 1252, 1254, 1275, 1286, 1299, 1322, 1334, 1348, 1380, 1392, 1405, 1407, 1426, 1443, 1460, 1479, 1490, 1493, 1543, 1575, 1594, 1662, 1732, 1759, 2697, 2987, 3020, 3059, 3059, 3067, 3104, 3124, 3142, 3149, 3155, 3207, 3247, 3657
Zero-point energy: 159.6 kcal/mol
Entropy at 298.15 K (vibrations below 60 cm^-1 counted as 60): 576.9 J/(mol K)
Rotational constants (GHz): 0.562, 0.278, 0.258

33
C=C(S)[C@H]1c2ncnnc2[C@H](NC(C)=O)C[C@H]1C=O C12H14N4O2S
C -2.112 3.635 1.085
C -0.486 -1.085 -0.224
C 1.457 0.955 0.540
C 0.635 -0.696 -1.148
H 0.754 -0.343 -3.808
C 2.443 -1.358 0.536
C -2.324 -2.266 0.301
C -0.678 -0.385 0.978
H 0.615 0.366 2.435
C 1.864 -0.246 -0.317
H 1.201 1.768 -0.137
O -1.188 2.038 -0.440
C 0.976 -1.359 -3.509
N -1.320 -2.051 -0.562
O 2.008 -1.628 1.633
N -1.694 -0.659 1.779
C 0.256 0.701 1.464
C -1.231 2.476 0.700
N -0.477 1.938 1.695
H 0.278 0.208 -1.655
H -1.918 4.000 2.091
C 0.949 -1.705 -2.220
N -2.554 -1.621 1.433
H -1.963 4.439 0.370
H -3.148 3.311 1.015
S 1.479 -3.331 -1.763
H 3.306 -1.903 0.127
H -3.028 -3.048 0.053
H 2.300 1.282 1.150
H -0.706 2.176 2.643
H 2.633 0.065 -1.026
H 0.455 -3.596 -0.942
H 1.217 -2.077 -4.278

**C=C(S)[C@H]1c2ncnnc2[C@H](NC(C)=O)C[C@@H]1C=O, C12H14N4O2S**

Frequencies (harmonic, cm-1): 22, 29, 52, 62, 71, 84, 90, 108, 134, 153, 182, 207, 224, 240, 263, 289, 300, 363, 369, 394, 427, 456, 473, 527, 542, 554, 561, 630, 642, 657, 661, 685, 710, 741, 791, 845, 892, 919, 931, 946, 958, 976, 979, 993, 1009, 1019, 1054, 1062, 1073, 1101, 1149, 1158, 1172, 1183, 1209, 1232, 1256, 1274, 1275, 1292, 1317, 1330, 1353, 1383, 1388, 1394, 1410, 1421, 1440, 1460, 1481, 1494, 1500, 1535, 1571, 1585, 1666, 1743, 1776, 2688, 2942, 3003, 3022, 3041, 3047, 3060, 3116, 3146, 3150, 3154, 3209, 3253, 3604
Zero-point energy: 159.2 kcal/mol
Entropy at 298.15 K (vibrations below 60 cm^-1 counted as 60): 585.7 J/(mol K)
Rotational constants (GHz): 0.467, 0.266, 0.205

33
C=C(S)[C@H]1c2ncnnc2[C@H](NC(C)=O)C[C@@H]1C=O C12H14N4O2S
C -1.551 0.101 -0.427
H -2.585 -2.271 0.269
N -2.847 0.332 -0.561
C -0.876 0.595 0.704
H 0.786 -1.792 -0.713
C -1.550 -1.971 -1.820
H 2.940 1.600 4.342
H 2.065 2.914 3.527
C 2.366 1.101 2.364
H -4.472 1.248 0.336
N -1.502 1.337 1.607
H 3.744 2.538 3.093
H 0.708 -0.658 1.369
C 0.591 0.328 0.904
C 1.267 0.270 -0.460
C 2.790 2.114 3.396
H -1.575 -1.757 -3.906
N -2.805 1.578 1.470
H -0.960 -0.042 -2.434
N 1.158 1.327 1.777
H -2.292 -3.338 -3.238
H 2.332 0.093 -0.316
H 1.140 1.227 -0.973
C -3.412 1.053 0.414
C 0.636 -0.864 -1.275
O 3.062 0.148 2.058
C -0.860 -0.656 -1.534
H 2.451 -1.333 -2.446
H 0.506 1.962 2.211
S -1.802 -3.080 -0.456
C 1.406 -0.997 -2.567
C -1.828 -2.379 -3.058
O 0.967 -0.729 -3.658

**C=C(S)[C@H]1c2ncnnc2[C@@H](NC(C)=O)C[C@@H]1C=O, C12H14N4O2S**

Frequencies (harmonic, cm-1): 26, 34, 51, 58, 64, 80, 93, 106, 135, 155, 192, 208, 214, 244, 258, 302, 323, 348, 383, 395, 433, 468, 495, 529, 538, 557, 576, 626, 632, 658, 670, 699, 730, 762, 793, 842, 852, 909, 910, 935, 954, 967, 970, 992, 999, 1016, 1047, 1061, 1069, 1080, 1133, 1157, 1169, 1175, 1202, 1223, 1244, 1277, 1283, 1288, 1325, 1347, 1366, 1376, 1386, 1399, 1410, 1415, 1440, 1463, 1480, 1494, 1501, 1533, 1571, 1584, 1663, 1745, 1772, 2694, 2939, 2985, 3037, 3059, 3059, 3060, 3124, 3141, 3153, 3156, 3211, 3246, 3595
Zero-point energy: 159.1 kcal/mol
Entropy at 298.15 K (vibrations below 60 cm^-1 counted as 60): 585.4 J/(mol K)
Rotational constants (GHz): 0.471, 0.261, 0.216

33
C=C(S)[C@H]1c2ncnnc2[C@@H](NC(C)=O)C[C@@H]1C=O C12H14N4O2S
C -1.792 -2.089 -0.303
H -1.555 -0.712 -2.478
O -1.437 -2.797 -1.214
O 0.211 -1.268 3.408
C 2.203 0.204 -2.837
N 0.870 0.118 -2.872
H -1.009 1.057 0.839
H 2.804 0.712 3.745
H 2.795 -0.954 4.353
H 0.427 -1.625 0.877
C 0.277 -0.061 -1.702
C 1.129 -0.520 3.116
C -1.228 -0.049 -1.673
H 1.675 0.222 5.027
H 2.718 0.326 -3.778
C -1.075 2.473 -1.772
H -3.496 0.352 -3.164
S -3.471 1.445 -2.391
H -1.435 -0.367 1.792
H -1.519 3.434 -1.985
N 2.973 0.191 -1.755
H -2.154 -2.524 0.646
C -1.761 1.342 -1.950
C -1.778 -0.578 -0.343
N 2.376 -0.023 -0.585
C 1.061 -0.192 -0.542
C -0.994 -0.034 0.854
N 1.270 -0.010 1.859
H -0.054 2.460 -1.417
H 2.169 0.353 1.584
C 2.174 -0.093 4.114
C 0.447 -0.530 0.791
H -2.822 -0.265 -0.244

**C=C(S)c1cc(S)co1, C6H6OS2**

Frequencies (harmonic, cm-1): 64, 115, 124, 162, 236, 265, 273, 302, 427, 444, 488, 598, 607, 646, 743, 799, 811, 837, 908, 947, 957, 960, 970, 1088, 1142, 1186, 1239, 1301, 1378, 1422, 1542, 1600, 1661, 2689, 2692, 3166, 3266, 3273, 3287
Zero-point energy: 63.8 kcal/mol
Entropy at 298.15 K (vibrations below 60 cm^-1 counted as 60): 403.0 J/(mol K)
Rotational constants (GHz): 2.775, 0.607, 0.502

15
C=C(S)c1cc(S)co1 C6H6OS2
H -0.961 -0.904 -2.710
C -0.812 0.746 0.138
C 0.274 -0.075 0.106
H 2.113 -2.037 0.096
S 1.447 0.728 2.462
C 2.224 -1.332 0.906
C 1.361 -0.316 1.040
H -3.832 0.756 -0.818
H 3.035 -1.464 1.605
O 0.286 -0.793 -1.057
S -2.969 1.310 -1.678
C -0.816 -0.431 -1.756
H -1.087 1.419 0.929
H 1.266 1.886 1.815
C -1.529 0.506 -1.080

**C=C(S)c1nncc2nc3ncnnc3cc12, C10H6N6S**

Frequencies (harmonic, cm-1): 38, 68, 92, 137, 152, 220, 230, 263, 281, 293, 344, 396, 408, 447, 469, 494, 498, 555, 581, 612, 625, 655, 694, 698, 733, 769, 813, 816, 844, 899, 910, 940, 942, 960, 978, 980, 988, 1029, 1034, 1162, 1172, 1244, 1257, 1283, 1349, 1382, 1390, 1412, 1427, 1442, 1464, 1502, 1574, 1592, 1593, 1640, 1648, 2693, 3159, 3195, 3209, 3221, 3253
Zero-point energy: 96.0 kcal/mol
Entropy at 298.15 K (vibrations below 60 cm^-1 counted as 60): 472.7 J/(mol K)
Rotational constants (GHz): 0.911, 0.277, 0.220

23
C=C(S)c1nncc2nc3ncnnc3cc12 C10H6N6S
H -3.876 0.037 2.139
H -1.802 1.836 -1.258
C 1.729 0.587 -0.368
C 0.400 0.843 -0.040
C -0.432 -0.251 0.158
N 1.414 -1.808 -0.243
C 4.203 0.103 -0.993
C -2.475 1.986 -0.427
C -1.830 -0.204 0.519
H 5.244 -0.007 -1.261
H -3.082 2.879 -0.424
C -2.589 1.072 0.545
N 3.791 1.423 -0.887
C -0.714 -2.649 0.392
H -0.314 -3.652 0.335
C 0.144 -1.547 0.072
N 3.495 -0.971 -0.808
N -1.946 -2.522 0.781
H 0.065 1.864 0.066
S -3.675 1.341 1.906
C 2.191 -0.747 -0.474
N -2.509 -1.269 0.847
N 2.568 1.658 -0.578

**C=C(S)c1oc(C(=O)O)nc1C, C7H7NO3S**

Frequencies (harmonic, cm-1): 37, 73, 101, 114, 154, 159, 193, 212, 259, 301, 325, 400, 418, 499, 550, 606, 633, 651, 668, 688, 744, 761, 793, 822, 895, 967, 1003, 1014, 1068, 1105, 1170, 1191, 1262, 1330, 1357, 1424, 1431, 1458, 1491, 1501, 1570, 1633, 1654, 1853, 2722, 3047, 3118, 3146, 3165, 3261, 3704
Zero-point energy: 83.9 kcal/mol
Entropy at 298.15 K (vibrations below 60 cm^-1 counted as 60): 454.3 J/(mol K)
Rotational constants (GHz): 1.333, 0.545, 0.398

19
C=C(S)c1oc(C(=O)O)nc1C C7H7NO3S
C -2.075 0.286 -0.941
C 0.748 0.816 -2.674
O 1.740 -1.358 3.268
O 1.142 -0.217 0.761
C 0.437 0.234 -0.325
H -1.885 1.148 -1.575
H -1.231 -1.655 3.033
C 0.612 -1.323 2.872
H -2.924 0.498 -0.295
C 1.183 0.859 -1.407
H -0.151 0.278 -2.932
O -0.430 -1.807 3.558
C 0.211 -0.735 1.570
H 2.927 1.124 0.120
H -2.342 -0.557 -1.579
H 1.293 1.308 -3.465
S 2.633 1.785 -1.004
N -1.001 -0.658 1.122
C -0.886 -0.026 -0.107